**Conformers (computed, isolated molecules, atoms numbered as in the SMILES, hydrogens last, machine-learned potential, ±0.4 kJ/mol)**

**O=C(Cc1ccc([N+](=O)[O-])cc1)NCO**

| conformer | shape | ΔE (kJ/mol) |
| --- | --- | --- |
| 1 | O1-C2-C3-C4 67°; C2-C3-C4-C5 117°; C6-C7-N8-O9 0°; O1-C2-N13-C14 5°; C2-N13-C14-O15 64° | 0.0 |
| 2 | O1-C2-C3-C4 -62°; C2-C3-C4-C5 -115°; C6-C7-N8-O9 2°; O1-C2-N13-C14 5°; C2-N13-C14-O15 66° | 0.0 |
| 3 | O1-C2-C3-C4 -82°; C2-C3-C4-C5 -126°; C6-C7-N8-O9 -180°; O1-C2-N13-C14 -4°; C2-N13-C14-O15 -66° | 0.1 |
| 4 | O1-C2-C3-C4 105°; C2-C3-C4-C5 -60°; C6-C7-N8-O9 1°; O1-C2-N13-C14 -7°; C2-N13-C14-O15 -63° | 0.5 |
| 5 | O1-C2-C3-C4 117°; C2-C3-C4-C5 117°; C6-C7-N8-O9 -2°; O1-C2-N13-C14 3°; C2-N13-C14-O15 66° | 1.8 |

**N#C/C=N\C(=O)CB(O)O**

| conformer | shape | ΔE (kJ/mol) |
| --- | --- | --- |
| 1 | C3-N4-C5-O6 83°; N4-C5-C7-B8 -149°; C5-C7-B8-O9 -17°; C7-B8-O9-H14 1°; C7-B8-O10-H15 178°; hydrogen bond O9-H···O6 1.95 Å | 0.0 |
| 2 | C3-N4-C5-O6 80°; N4-C5-C7-B8 152°; C5-C7-B8-O9 22°; C7-B8-O9-H14 -3°; C7-B8-O10-H15 -178°; hydrogen bond O9-H···O6 1.96 Å | 1.1 |
| 3 | C3-N4-C5-O6 80°; N4-C5-C7-B8 -140°; C5-C7-B8-O9 -23°; C7-B8-O9-H14 2°; C7-B8-O10-H15 -2°; hydrogen bond O9-H···O6 1.97 Å | 13.5 |

15
N#C/C=N\C(=O)CB(O)O conformer 1, 0.0 kJ/mol
N 1.9047 -0.7264 -2.9803
C 1.3303 -1.4237 -2.2563
C 0.6411 -2.2910 -1.3230
N -0.1667 -1.8740 -0.4384
C -0.4888 -0.5009 -0.3470
O -1.3483 -0.0366 -1.0625
C 0.2516 0.2537 0.7121
B -0.5564 1.4656 1.3503
O -1.6471 2.0098 0.7657
O -0.0832 1.9614 2.5235
H 0.8553 -3.3499 -1.3975
H 1.1324 0.6787 0.2143
H 0.6360 -0.4264 1.4701
H -1.8572 1.5517 -0.0594
H -0.6038 2.7080 2.8283

15
N#C/C=N\C(=O)CB(O)O conformer 2, 1.1 kJ/mol
N -2.6424 -1.7631 0.3548
C -1.5455 -2.1137 0.4728
C -0.1711 -2.5555 0.5872
N 0.8175 -1.7675 0.6933
C 0.6148 -0.3698 0.7638
O 0.2831 0.1390 1.8116
C 0.9409 0.3839 -0.4865
B 0.1055 1.7252 -0.6704
O -0.4842 2.3695 0.3612
O 0.0348 2.2317 -1.9290
H -0.0045 -3.6254 0.5673
H 0.8824 -0.2631 -1.3600
H 1.9942 0.6741 -0.4015
H -0.3621 1.8829 1.1868
H -0.4635 3.0518 -1.9515

15
N#C/C=N\C(=O)CB(O)O conformer 3, 13.5 kJ/mol
N -2.2397 2.8089 -0.6197
C -2.3448 1.6651 -0.7633
C -2.4500 0.2369 -0.9801
N -1.6434 -0.6120 -0.4916
C -0.6024 -0.1969 0.3709
O -0.8354 0.0316 1.5359
C 0.7578 -0.1513 -0.2529
B 1.9284 -0.6817 0.7026
O 1.8011 -0.6897 2.0427
O 3.1117 -1.1116 0.1870
H -3.2637 -0.0982 -1.6111
H 0.9616 0.9106 -0.4374
H 0.7423 -0.6421 -1.2251
H 0.9299 -0.3717 2.3102
H 3.1467 -1.0979 -0.7680

**c1cc(SC2CCCCC2)cnn1**

| conformer | shape | ΔE (kJ/mol) |
| --- | --- | --- |
| 1 | C2-C3-S4-C5 -9°; C3-S4-C5-C6 167°; S4 on C5 equatorial | 0.0 |
| 2 | C2-C3-S4-C5 -165°; C3-S4-C5-C6 68°; S4 on C5 equatorial | 0.4 |
| 3 | C2-C3-S4-C5 168°; C3-S4-C5-C6 -70°; S4 on C5 axial | 4.2 |
| 4 | C2-C3-S4-C5 93°; C3-S4-C5-C6 66°; S4 on C5 equatorial | 6.6 |
| 5 | C2-C3-S4-C5 94°; C3-S4-C5-C6 62°; S4 on C5 axial | 26.4 |

**COCC(=O)CCC(=O)C(F)(F)F**

| conformer | shape | ΔE (kJ/mol) |
| --- | --- | --- |
| 1 | C1-O2-C3-C4 -178°; O2-C3-C4-O5 -166°; C3-C4-C6-C7 173°; C4-C6-C7-C8 -67°; C6-C7-C8-O9 -12° | 0.0 |
| 2 | C1-O2-C3-C4 75°; O2-C3-C4-O5 -150°; C3-C4-C6-C7 -172°; C4-C6-C7-C8 68°; C6-C7-C8-O9 11° | 0.5 |
| 3 | C1-O2-C3-C4 -78°; O2-C3-C4-O5 150°; C3-C4-C6-C7 -169°; C4-C6-C7-C8 66°; C6-C7-C8-O9 13° | 3.5 |
| 4 | C1-O2-C3-C4 77°; O2-C3-C4-O5 -6°; C3-C4-C6-C7 162°; C4-C6-C7-C8 -65°; C6-C7-C8-O9 -8° | 4.7 |
| 5 | C1-O2-C3-C4 -178°; O2-C3-C4-O5 -171°; C3-C4-C6-C7 -180°; C4-C6-C7-C8 -176°; C6-C7-C8-O9 7° | 5.3 |

**CC[C@@H]1CC(=O)N(C(C)C)C1**

| conformer | shape | ΔE (kJ/mol) |
| --- | --- | --- |
| 1 | C1-C2-C3-C4 -64°; C5-N7-C8-C9 147° | 0.0 |
| 2 | C1-C2-C3-C4 180°; C5-N7-C8-C9 148° | 0.2 |
| 3 | C1-C2-C3-C4 -174°; C5-N7-C8-C9 -119° | 1.4 |
| 4 | C1-C2-C3-C4 -70°; C5-N7-C8-C9 -128° | 1.7 |
| 5 | C1-C2-C3-C4 59°; C5-N7-C8-C9 123° | 2.1 |

**CC(=O)CC(=C=O)C#N**

| conformer | shape | ΔE (kJ/mol) |
| --- | --- | --- |
| 1 | C1-C2-C4-C5 179°; C2-C4-C5-C6 1° | 0.0 |
| 2 | C1-C2-C4-C5 -163°; C2-C4-C5-C6 -101° | 15.3 |

14
CC(=O)CC(=C=O)C#N conformer 1, 0.0 kJ/mol
C -2.2863 0.4453 -0.2318
C -0.8090 0.3994 -0.4888
O -0.3001 0.8791 -1.4792
C 0.0522 -0.2848 0.5410
C 1.4977 -0.2868 0.1384
C 1.9764 0.2624 -0.9827
O 2.5602 0.6743 -1.8863
C 2.4580 -0.9077 0.9807
N 3.1970 -1.4300 1.7071
H -2.6854 -0.5692 -0.2354
H -2.4849 0.8679 0.7524
H -2.7771 1.0341 -0.9991
H -0.0849 0.2208 1.5005
H -0.3139 -1.3050 0.6832

14
CC(=O)CC(=C=O)C#N conformer 2, 15.3 kJ/mol
C 1.1575 -0.7584 -1.8262
C 0.6109 0.1875 -0.7931
O 0.6265 1.3865 -0.9227
C 0.0358 -0.4701 0.4606
C -0.8538 0.4492 1.2530
C -0.4064 1.0608 2.3412
O 0.0035 1.5605 3.2967
C -2.1576 0.7725 0.7924
N -3.2199 0.9867 0.3796
H 1.8226 -1.4887 -1.3651
H 0.3312 -1.3114 -2.2746
H 1.6834 -0.2034 -2.5958
H 0.8806 -0.8013 1.0685
H -0.5145 -1.3705 0.1853